## Calculated enthalpies of isomers (isolated molecules, 298.15 K)

### C3H7BClNO2 (±0.18 kcal/mol)

| isomer | relative enthalpy (kcal/mol) |
| --- | --- |
| OB(O)[C@@H]1C[C@H](Cl)N1 | 0.0 |
| OB(O)[C@@H]1C[C@@H](Cl)N1 | 2.2 |

### C12H19F3O2S (±0.3 kcal/mol)

| isomer | relative enthalpy (kcal/mol) |
| --- | --- |
| CC(C)[C@@H]1CSC[C@H](C=O)CC[C@H]1OC(F)(F)F | 0.0 |
| CC(C)[C@@H]1CSC[C@H](C=O)CC[C@@H]1OC(F)(F)F | 1.2 |
| CC(C)[C@@H]1CSC[C@@H](C=O)CC[C@H]1OC(F)(F)F | 2.2 |
| CC(C)[C@@H]1CSC[C@@H](C=O)CC[C@@H]1OC(F)(F)F | 2.4 |

### C14H18N6O3S (±0.3 kcal/mol)

| isomer | relative enthalpy (kcal/mol) |
| --- | --- |
| O=C(Oc1cnoc1CN[C@@H]1C[C@H]2SCCC[C@H]2N1)c1ncn[nH]1 | 0.0 |
| O=C(Oc1cnoc1CN[C@@H]1C[C@H]2SCCC[C@@H]2N1)c1ncn[nH]1 | 1.6 |
| O=C(Oc1cnoc1CN[C@@H]1C[C@@H]2SCCC[C@H]2N1)c1ncn[nH]1 | 3.5 |
| O=C(Oc1cnoc1CN[C@@H]1C[C@@H]2SCCC[C@@H]2N1)c1ncn[nH]1 | 4.9 |

### C11H19NO4 (±0.3 kcal/mol)

| isomer | relative enthalpy (kcal/mol) |
| --- | --- |
| CCO[C@@H]1O[C@@]1(CCO)NC(=O)C1CCC1 | 0.0 |
| CCO[C@@H]1O[C@]1(CCO)NC(=O)C1CCC1 | 0.9 |

### C8H12O (±0.4 kcal/mol)

| isomer | relative enthalpy (kcal/mol) |
| --- | --- |
| C=CC1CCC(=O)CC1 | 0.0 |
| CC(C)/C=C/C=C/C=O | 13.4 |
| C=CCC(=O)CC(=C)C | 17.3 |
| C=C(C)C=C=CCCO | 39.1 |
| C#C[C@@H]1CCC[C@H]1OC | 40.9 |
| C#CC[C@@H](O)CCC=C | 44.5 |
| C=C(C)[C@@H]1O[C@H]1C1CC1 | 46.4 |
| COCC1=C[C@@H]1C1CC1 | 82.9 |

### C17H24N2O (±0.3 kcal/mol)

| isomer | relative enthalpy (kcal/mol) |
| --- | --- |
| C=Cn1cc2c(c1)[C@@H](/C(=N\C1CCCCC1)OCC)C2 | 0.0 |
| C=Cn1cc2c(c1)[C@@H](/C(=N/C1CCCCC1)OCC)C2 | 5.4 |